Calculated geometry and vibrations (isolated molecules, Å, at the energy minimum)

CN(CS(C)(=O)=O)c1ncnnc1/N=C\c1cncn1C(F)(F)F, C11H12F3N7O2S

36
CN(CS(C)(=O)=O)c1ncnnc1/N=C\c1cncn1C(F)(F)F
N -1.4136 -1.7680 0.1555
C 2.6480 -2.3206 -0.7813
S 3.6201 -0.9440 -0.2537
C -2.6794 1.0297 0.3835
N -0.1111 -0.3044 -1.0553
F -2.8434 1.4273 -3.7297
H -0.7049 0.9499 -2.4937
C -0.3728 -0.9615 0.1558
H 1.9539 -1.9927 -1.5508
C -2.8374 2.4556 -2.8908
O 4.3618 -1.3385 0.9093
H 1.7842 0.4662 -0.6323
H 2.7159 -0.9689 2.9735
H -2.3535 0.4236 1.2088
H -1.3047 -2.7455 3.2313
C 2.2706 -0.0174 2.6924
C -0.9989 -2.2335 2.3299
C 0.4780 -0.8463 1.3040
N -3.7701 1.8459 0.5051
H 3.0546 0.7307 2.6243
N -2.9534 2.0190 -1.5453
N -1.7506 -2.4419 1.2645
C -0.9455 0.5518 -1.5134
H 1.5421 0.2692 3.4442
F -3.8481 3.2542 -3.1874
O 4.2932 -0.3917 -1.3922
C -3.9155 2.4184 -0.6600
H -4.6853 3.1165 -0.9341
H 2.1289 -2.7448 0.0744
H 2.9961 1.1650 0.4701
F -1.7026 3.1226 -3.0856
H 3.3597 -3.0396 -1.1810
N 1.6132 -0.0916 1.3863
C -2.1307 1.1052 -0.8778
C 2.3966 0.2838 0.2441
N 0.1046 -1.4839 2.4074

Frequencies (harmonic, cm-1): 10, 19, 24, 42, 51, 61, 64, 106, 116, 134, 138, 151, 196, 203, 221, 232, 266, 275, 285, 300, 336, 361, 388, 399, 408, 413, 454, 457, 495, 509, 547, 565, 578, 620, 624, 632, 656, 662, 674, 687, 717, 767, 782, 803, 853, 863, 882, 886, 924, 935, 961, 970, 974, 983, 1022, 1070, 1097, 1132, 1154, 1165, 1169, 1188, 1215, 1226, 1228, 1247, 1262, 1285, 1308, 1323, 1327, 1353, 1364, 1378, 1382, 1403, 1416, 1441, 1458, 1459, 1467, 1475, 1483, 1492, 1497, 1524, 1554, 1574, 1578, 1679, 3057, 3064, 3080, 3145, 3155, 3164, 3164, 3167, 3172, 3206, 3276, 3285
Zero-point energy: 160.1 kcal/mol
Entropy at 298.15 K (vibrations below 60 cm^-1 counted as 60): 650.6 J/(mol K)
Rotational constants (GHz): 0.371, 0.130, 0.109

CN(CS(N)(=O)=O)c1cc(O)c(C(F)F)cc1C(C)(C)C, C13H20F2N2O3S

41
CN(CS(N)(=O)=O)c1cc(O)c(C(F)F)cc1C(C)(C)C
F 0.8644 -1.7247 -4.9599
H -0.3846 -2.8590 -0.3927
F 0.6966 0.4570 -4.8996
H -1.5228 2.3429 -0.2533
H -0.6728 3.1565 1.0650
C 0.4214 0.4108 -2.1874
N -2.0927 0.4259 3.2955
H -1.4697 1.0637 3.7679
O -0.4053 -3.0946 -2.9137
C 1.2779 -1.5379 1.7514
H 1.9566 2.6524 -1.5084
H 1.1538 3.8097 -0.4485
H 0.2654 3.1004 -1.7873
C 1.0114 2.8931 -1.0203
C -0.1771 -1.9219 -0.8912
C 0.1399 -0.6786 -4.4301
H 1.3087 -1.5274 2.8363
O -0.4467 -1.1640 4.2703
C 1.6186 1.7058 1.0478
H -1.1538 1.4628 1.2355
C -0.1335 -1.9232 -2.2758
O -2.7615 -1.9169 3.7252
H 1.7877 2.7049 1.4523
H 1.2976 1.0603 1.8590
H 0.6465 1.3089 -2.7379
C -0.7823 2.2069 0.5364
H -3.0585 0.5294 3.5700
S -1.6043 -1.1321 3.4332
H -0.8634 -0.7595 -4.8487
H 2.5696 1.3398 0.6573
C -1.1298 -1.5818 1.7665
N 0.0438 -0.8861 1.2891
H 2.1327 -0.9931 1.3615
H 1.3361 -2.5745 1.3967
C 0.3748 0.4502 -0.7918
H -1.9954 -1.3450 1.1520
H -1.0228 -2.6736 1.8224
C 0.0634 -0.7665 -0.1504
C 0.1711 -0.7352 -2.9352
H -0.0251 -3.0714 -3.7967
C 0.5642 1.7857 -0.0624

Frequencies (harmonic, cm-1): 28, 35, 50, 54, 68, 99, 113, 132, 148, 164, 181, 208, 224, 229, 245, 254, 276, 283, 292, 303, 317, 326, 354, 362, 372, 383, 409, 418, 441, 454, 458, 480, 494, 514, 529, 557, 568, 604, 630, 643, 663, 723, 742, 764, 795, 847, 882, 892, 905, 933, 944, 949, 952, 960, 978, 1044, 1055, 1055, 1073, 1086, 1131, 1136, 1155, 1178, 1185, 1202, 1233, 1240, 1246, 1259, 1280, 1304, 1307, 1329, 1346, 1354, 1381, 1393, 1398, 1408, 1415, 1426, 1451, 1460, 1470, 1486, 1498, 1500, 1508, 1513, 1518, 1523, 1540, 1543, 1590, 1622, 1675, 2985, 2986, 3024, 3030, 3034, 3086, 3092, 3096, 3110, 3111, 3118, 3130, 3152, 3158, 3170, 3192, 3243, 3542, 3658, 3814
Zero-point energy: 208.5 kcal/mol
Entropy at 298.15 K (vibrations below 60 cm^-1 counted as 60): 637.0 J/(mol K)
Rotational constants (GHz): 0.484, 0.159, 0.133